A relaxed molecule: computed positions (Å); atoms in the order of the SMILES, hydrogens last

Positions:
C1 0.294 3.815 0.935
C2 0.202 2.912 -0.254
O3 1.069 2.735 -1.073
O4 -0.995 2.294 -0.311
C5 -1.144 1.407 -1.432
N6 -0.331 0.246 -1.310
C7 -0.782 -0.870 -0.692
O8 -1.929 -1.037 -0.310
C9 0.281 -1.929 -0.455
N10 1.508 -1.703 -1.183
S11 0.763 -1.788 1.330
C12 -0.568 -2.798 1.969
O13 2.015 -2.580 1.441
H14 0.077 3.250 1.840
H15 1.288 4.244 0.987
H16 -0.451 4.603 0.851
H17 -2.185 1.112 -1.417
H18 -0.885 1.943 -2.338
H19 0.659 0.298 -1.499
H20 -0.175 -2.913 -0.585
H21 2.270 -2.147 -0.678
H22 1.457 -2.127 -2.098
H23 -0.489 -2.779 3.053
H24 -0.430 -3.811 1.596
H25 -1.514 -2.374 1.635

Bonds of each atom but hydrogen, with their lengths:
C1: C2 1.496, H14 1.089, H15 1.084, H16 1.088
C2: C1 1.496, O3 1.206, O4 1.348
O3: C2 1.206
O4: C2 1.348, C5 1.437
C5: O4 1.437, N6 1.423, H17 1.082, H18 1.084
N6: C5 1.423, C7 1.353, H19 1.009
C7: N6 1.353, O8 1.220, C9 1.519
O8: C7 1.220
C9: C7 1.519, N10 1.445, S11 1.854, H20 1.092
N10: C9 1.445, H21 1.016, H22 1.010
S11: C9 1.854, C12 1.789, O13 1.486
C12: S11 1.789, H23 1.087, H24 1.088, H25 1.089
O13: S11 1.486

Double bonds: C2=O3, C7=O8, S11=O13

SMILES: CC(=O)OCNC(=O)[C@@H](N)[S@@](C)=O